**Isomers, calculated (gas phase, 298.15 K)**

**C13H13N3S (±3 kJ/mol)**

| isomer | ΔH relative to the lowest isomer listed (kJ/mol) |
| --- | --- |
| c1ccc(Cc2cnc3c(n2)SCNC3)cc1 | 15.6 |
| c1cc2ncc(CCCc3cnsc3)cc2[nH]1 | 0.0 |

**C6H12BrNO (±1.7 kJ/mol)**

| isomer | ΔH relative to the lowest isomer listed (kJ/mol) |
| --- | --- |
| NC[C@@H](Br)CC[C@H]1CO1 | 184.1 |
| CN(C)CC[C@@H](Br)C=O | 139.3 |
| CC(C)CNC(=O)CBr | 15.2 |
| CC(=O)NCCCCBr | 10.9 |
| CC(=O)NC[C@@H](C)CBr | 3.6 |
| NC(=O)CCCCCBr | 0.0 |

**C13H10O4 (±3 kJ/mol)**

| isomer | ΔH relative to the lowest isomer listed (kJ/mol) |
| --- | --- |
| O=Cc1cc(Cc2ccccc2)oc1C(=O)O | 9.2 |
| O=Cc1oc(Cc2ccccc2)cc1C(=O)O | 0.0 |

**C12H22N2O5 (±1.2 kJ/mol)**

| isomer | ΔH relative to the lowest isomer listed (kJ/mol) |
| --- | --- |
| CCO[C@@H]1CCC[C@@H](CN(CC(N)=O)C(=O)OC)O1 | 10.6 |
| CCO[C@@H]1CCC[C@H](CN(CC(N)=O)C(=O)OC)O1 | 0.0 |